Conformers (computed, isolated molecules, atoms numbered as in the SMILES, hydrogens last, ±0.1 kcal/mol)

**CP(C)[C@H]1CC[C@@H]2OCC[C@@H]2C1**

conformer,shape,relative energy (kcal/mol)
1,C1-P2-C4-C5 70°; P2 on C4 equatorial; O8 on C7 equatorial; C10 on C11 axial,0.00
2,C1-P2-C4-C5 -45°; P2 on C4 equatorial; O8 on C7 equatorial; C10 on C11 axial,0.97
3,C1-P2-C4-C5 -76°; P2 on C4 equatorial; O8 on C7 equatorial; C10 on C11 axial,1.15
4,C1-P2-C4-C5 60°,2.12
5,C1-P2-C4-C5 -44°,2.43

**CP(C)[C@H]1CCC[C@H](C#C[C@]2(Cl)Cc3n[nH]cc3N2)[C@@H](Cl)C1**

conformer,shape,relative energy (kcal/mol)
1,C1-P2-C4-C5 75°,0.00
2,C1-P2-C4-C5 173°,0.01
3,C1-P2-C4-C5 -62°,0.51
4,C1-P2-C4-C5 -62°,0.55
5,C1-P2-C4-C5 -43°,1.35

**CP(C)[C@H]1CCC[C@H](C(=O)Oc2ccn(B(O)O)c2)C[C@H]1N**

conformer,shape,relative energy (kcal/mol)
1,C1-P2-C4-C5 153°; C7-C8-C9-O10 8°; C8-C9-O11-C12 178°; C9-O11-C12-C13 -180°; C14-N15-B16-O17 -179°,0.00
2,C1-P2-C4-C5 161°; C7-C8-C9-O10 -94°; C8-C9-O11-C12 -174°; C9-O11-C12-C13 -48°; C14-N15-B16-O17 1°,2.54
3,C1-P2-C4-C5 152°; C7-C8-C9-O10 -163°; C8-C9-O11-C12 177°; C9-O11-C12-C13 175°; C14-N15-B16-O17 0°,3.04
4,C1-P2-C4-C5 68°; C7-C8-C9-O10 -15°; C8-C9-O11-C12 178°; C9-O11-C12-C13 -44°; C14-N15-B16-O17 0°,3.12
5,C1-P2-C4-C5 168°; C7-C8-C9-O10 138°; C8-C9-O11-C12 -178°; C9-O11-C12-C13 -17°; C14-N15-B16-O17 -179°,4.14

**CP(C)[C@H]1CCC[C@H](C(=O)Oc2ccn(B(O)O)c2)C[C@@H]1N**

conformer,shape,relative energy (kcal/mol)
1,C1-P2-C4-C5 64°; C7-C8-C9-O10 -23°; C8-C9-O11-C12 167°; C9-O11-C12-C13 -66°; C14-N15-B16-O17 0°; hydrogen bond N22-H···O10 2.30 Å,0.00
2,C1-P2-C4-C5 172°; C7-C8-C9-O10 -4°; C8-C9-O11-C12 177°; C9-O11-C12-C13 -44°; C14-N15-B16-O17 0°,0.79
3,C1-P2-C4-C5 60°; C7-C8-C9-O10 132°; C8-C9-O11-C12 -178°; C9-O11-C12-C13 -38°; C14-N15-B16-O17 -180°,1.52

**CP(C)[C@H]1CCC[C@@H](C(=O)Oc2ccn(B(O)O)c2)C[C@H]1N**

conformer,shape,relative energy (kcal/mol)
1,C1-P2-C4-C5 173°; C7-C8-C9-O10 -119°; C8-C9-O11-C12 179°; C9-O11-C12-C13 -180°; C14-N15-B16-O17 0°,0.00
2,C1-P2-C4-C5 174°; C7-C8-C9-O10 -118°; C8-C9-O11-C12 179°; C9-O11-C12-C13 178°; C14-N15-B16-O17 -166°,3.35
3,C1-P2-C4-C5 66°; C7-C8-C9-O10 -114°; C8-C9-O11-C12 -178°; C9-O11-C12-C13 -179°; C14-N15-B16-O17 1°,4.13
4,C1-P2-C4-C5 75°; C7-C8-C9-O10 -128°; C8-C9-O11-C12 178°; C9-O11-C12-C13 178°; C14-N15-B16-O17 -1°,4.73
5,C1-P2-C4-C5 58°; C7-C8-C9-O10 100°; C8-C9-O11-C12 177°; C9-O11-C12-C13 -52°; C14-N15-B16-O17 0°,5.41

**CP(C)[C@H]1CCC[C@@H](C(=O)Oc2ccn(B(O)O)c2)C[C@@H]1N**

conformer,shape,relative energy (kcal/mol)
1,C1-P2-C4-C5 76°; C7-C8-C9-O10 23°; C8-C9-O11-C12 -176°; C9-O11-C12-C13 -180°; C14-N15-B16-O17 -180°,0.00
2,C1-P2-C4-C5 74°; C7-C8-C9-O10 -130°; C8-C9-O11-C12 177°; C9-O11-C12-C13 179°; C14-N15-B16-O17 -1°,0.56
3,C1-P2-C4-C5 -42°; C7-C8-C9-O10 -108°; C8-C9-O11-C12 -179°; C9-O11-C12-C13 178°; C14-N15-B16-O17 0°,1.05
4,C1-P2-C4-C5 -43°; C7-C8-C9-O10 72°; C8-C9-O11-C12 179°; C9-O11-C12-C13 177°; C14-N15-B16-O17 0°,2.23
5,C1-P2-C4-C5 73°; C7-C8-C9-O10 -121°; C8-C9-O11-C12 180°; C9-O11-C12-C13 179°; C14-N15-B16-O17 0°,2.83